# Conformers, computed (gas phase, atoms numbered as in the SMILES, hydrogens last, from a machine-learned potential, ±0.1 kcal/mol)

## C[C@@H](c1nccc(C(=O)O)n1)c1snc2c1C[C@H](CC=O)CC2

| conformer | shape | energy above the lowest (kcal/mol) |
| --- | --- | --- |
| 1 | C1-C2-C3-N4 -155°; C6-C7-C8-O9 2°; C7-C8-O10-H30 -1°; C1-C2-C12-S13 125°; C17-C18-C19-C20 67°; hydrogen bond O10-H···N11 1.98 Å | 0.00 |
| 2 | C1-C2-C3-N4 -13°; C6-C7-C8-O9 0°; C7-C8-O10-H30 1°; C1-C2-C12-S13 110°; C17-C18-C19-C20 171°; hydrogen bond O10-H···N11 1.99 Å | 1.18 |
| 3 | C1-C2-C3-N4 44°; C6-C7-C8-O9 1°; C7-C8-O10-H30 1°; C1-C2-C12-S13 -34°; C17-C18-C19-C20 -65°; hydrogen bond O10-H···N11 1.98 Å | 1.54 |
| 4 | C1-C2-C3-N4 -124°; C6-C7-C8-O9 -4°; C7-C8-O10-H30 170°; C1-C2-C12-S13 119°; C17-C18-C19-C20 -69°; hydrogen bond O10-H···O21 2.17 Å | 3.15 |
| 5 | C1-C2-C3-N4 73°; C6-C7-C8-O9 0°; C7-C8-O10-H30 -180°; C1-C2-C12-S13 136°; C17-C18-C19-C20 70° | 3.41 |

## C[C@@H](c1nccc(CCO)n1)n1ncnn1

| conformer | shape | energy above the lowest (kcal/mol) |
| --- | --- | --- |
| 1 | C1-C2-C3-N4 -61°; C6-C7-C8-C9 -175°; C7-C8-C9-O10 64°; C8-C9-O10-H27 -73°; C1-C2-N12-N13 159°; hydrogen bond O10-H···N11 2.24 Å | 0.00 |
| 2 | C1-C2-C3-N4 116°; C6-C7-C8-C9 -153°; C7-C8-C9-O10 -70°; C8-C9-O10-H27 59°; C1-C2-N12-N13 -38°; hydrogen bond O10-H···N11 2.08 Å | 1.27 |
| 3 | C1-C2-C3-N4 102°; C6-C7-C8-C9 147°; C7-C8-C9-O10 71°; C8-C9-O10-H27 -58°; C1-C2-N12-N13 -29°; hydrogen bond O10-H···N11 2.07 Å | 1.28 |
| 4 | C1-C2-C3-N4 -126°; C6-C7-C8-C9 -176°; C7-C8-C9-O10 65°; C8-C9-O10-H27 -79°; C1-C2-N12-N13 125° | 1.32 |
| 5 | C1-C2-C3-N4 -175°; C6-C7-C8-C9 138°; C7-C8-C9-O10 71°; C8-C9-O10-H27 -51°; C1-C2-N12-N13 92°; hydrogen bond O10-H···N11 2.03 Å | 1.81 |

## C[C@@H](c1nccc(CN)c1CNC#N)[C@@H](F)Br

| conformer | shape | energy above the lowest (kcal/mol) |
| --- | --- | --- |
| 1 | C1-C2-C3-N4 78°; C6-C7-C8-N9 109°; C7-C8-N9-H26 -65°; C7-C10-C11-N12 87°; C10-C11-N12-C13 172°; hydrogen bond N12-H···N9 2.11 Å | 0.00 |
| 2 | C1-C2-C3-N4 67°; C6-C7-C8-N9 103°; C7-C8-N9-H26 55°; C7-C10-C11-N12 92°; C10-C11-N12-C13 179° | 1.13 |
| 3 | C1-C2-C3-N4 20°; C6-C7-C8-N9 103°; C7-C8-N9-H26 -63°; C7-C10-C11-N12 78°; C10-C11-N12-C13 176°; hydrogen bond N12-H···N9 1.99 Å | 1.89 |
| 4 | C1-C2-C3-N4 95°; C6-C7-C8-N9 107°; C7-C8-N9-H26 -65°; C7-C10-C11-N12 84°; C10-C11-N12-C13 169°; hydrogen bond N12-H···N9 2.07 Å | 2.57 |
| 5 | C1-C2-C3-N4 62°; C6-C7-C8-N9 -1°; C7-C8-N9-H26 -169°; C7-C10-C11-N12 -108°; C10-C11-N12-C13 180° | 3.48 |

## C[C@@H](c1nccc(OC(F)(F)F)c1S)[C@@H]1OC[C@@H]2NCCCN[C@@H]12

| conformer | shape | energy above the lowest (kcal/mol) |
| --- | --- | --- |
| 1 | C1-C2-C3-N4 31°; C6-C7-O8-C9 -3°; C7-O8-C9-F10 -59°; C7-C13-S14-H31 -5°; C1-C2-C15-O16 53° | 0.00 |
| 2 | C1-C2-C3-N4 40°; C6-C7-O8-C9 76°; C7-O8-C9-F10 -71°; C7-C13-S14-H31 148°; C1-C2-C15-O16 -51° | 0.28 |
| 3 | C1-C2-C3-N4 41°; C6-C7-O8-C9 2°; C7-O8-C9-F10 60°; C7-C13-S14-H31 152°; C1-C2-C15-O16 -52° | 0.51 |
| 4 | C1-C2-C3-N4 43°; C6-C7-O8-C9 7°; C7-O8-C9-F10 176°; C7-C13-S14-H31 139°; C1-C2-C15-O16 173° | 1.56 |
| 5 | C1-C2-C3-N4 27°; C6-C7-O8-C9 72°; C7-O8-C9-F10 51°; C7-C13-S14-H31 178°; C1-C2-C15-O16 53° | 1.67 |

## C[C@@H](c1nccc(OC(F)(F)F)c1S)[C@@H]1OC[C@@H]2NCCCN[C@H]12

| conformer | shape | energy above the lowest (kcal/mol) |
| --- | --- | --- |
| 1 | C1-C2-C3-N4 53°; C6-C7-O8-C9 -1°; C7-O8-C9-F10 -60°; C7-C13-S14-H31 -10°; C1-C2-C15-O16 179° | 0.00 |
| 2 | C1-C2-C3-N4 55°; C6-C7-O8-C9 74°; C7-O8-C9-F10 -70°; C7-C13-S14-H31 -12°; C1-C2-C15-O16 -180° | 0.32 |
| 3 | C1-C2-C3-N4 40°; C6-C7-O8-C9 2°; C7-O8-C9-F10 60°; C7-C13-S14-H31 139°; C1-C2-C15-O16 -178° | 1.61 |

## C[C@@H](c1nccc(OC(F)(F)F)c1S)[C@@H]1OC[C@H]2NCCCN[C@H]12

| conformer | shape | energy above the lowest (kcal/mol) |
| --- | --- | --- |
| 1 | C1-C2-C3-N4 54°; C6-C7-O8-C9 73°; C7-O8-C9-F10 169°; C7-C13-S14-H31 140°; C1-C2-C15-O16 -56° | 0.00 |
| 2 | C1-C2-C3-N4 51°; C6-C7-O8-C9 74°; C7-O8-C9-F10 50°; C7-C13-S14-H31 138°; C1-C2-C15-O16 -64° | 0.74 |
| 3 | C1-C2-C3-N4 48°; C6-C7-O8-C9 -2°; C7-O8-C9-F10 62°; C7-C13-S14-H31 -17°; C1-C2-C15-O16 -170° | 2.07 |
| 4 | C1-C2-C3-N4 97°; C6-C7-O8-C9 5°; C7-O8-C9-F10 58°; C7-C13-S14-H31 3°; C1-C2-C15-O16 76°; hydrogen bond N23-H···N4 2.02 Å | 2.80 |
| 5 | C1-C2-C3-N4 53°; C6-C7-O8-C9 -8°; C7-O8-C9-F10 65°; C7-C13-S14-H31 -14°; C1-C2-C15-O16 -172° | 2.81 |